# Electron affinities of radicals (calculated, isolated molecules, 298.15 K, ±0.6 kcal/mol)

| radical | anion | electron affinity (kcal/mol) |
| --- | --- | --- |
| Cc1cc(COC2CCCSC2)c(C#Cc2ccnnc2)c([NH])n1 | Cc1cc(COC2CCCSC2)c(C#Cc2ccnnc2)c([NH-])n1 | 62.3 |
| COC(=O)[CH]Cc1cccc(S)c1 | COC(=O)[CH-]Cc1cccc(S)c1 | 44.6 |
| COC(=O)CCc1cccc([S])c1 | COC(=O)CCc1cccc([S-])c1 | 55.8 |
| [CH2]C(=O)C(C=O)NC(=O)c1ccccc1 | [CH2-]C(=O)C(C=O)NC(=O)c1ccccc1 | 63.9 |
| CC(=O)[C](C=O)NC(=O)c1ccccc1 | CC(=O)[C-](C=O)NC(=O)c1ccccc1 | 62.9 |
| CC(=O)C(C=O)[N]C(=O)c1ccccc1 | CC(=O)C(C=O)[N-]C(=O)c1ccccc1 | 81.8 |
| [CH2]C(=O)OCOC(=O)C(O)[N+](=O)[O-] | [CH2-]C(=O)OCOC(=O)C(O)[N+](=O)[O-] | 64.7 |
| [C]#CC1CCC(C#N)N1 | [C-]#CC1CCC(C#N)N1 | 80.5 |
| C#CC1CC[C](C#N)N1 | C#CC1CC[C-](C#N)N1 | 21.7 |
| C#CC1CCC(C#N)[N]1 | C#CC1CCC(C#N)[N-]1 | 43.2 |
| C=CC1=CC(CC)=N[N]1 | C=Cc1cc(CC)n[n-]1 | 62.9 |
| CSCC#CC[S] | CSCC#CC[S-] | 56.0 |
| CC([N]C(=O)c1ccccc1)C1CC1 | CC([N-]C(=O)c1ccccc1)C1CC1 | 68.9 |